Electron affinities of radicals, computed (gas phase, 298.15 K, ±2 kJ/mol):

radical	anion	electron affinity (kJ/mol)
[C]#CN1CCC(C=C)C1	[C-]#CN1CCC(C=C)C1	185.8
C=COC(=O)[CH][Si](C)(C)C	C=COC(=O)[CH-][Si](C)(C)C	240.7
C#CC1=NC(P(C)C[N+](=O)[O-])=N[N]1	C#Cc1nc(P(C)C[N+](=O)[O-])n[n-]1	375.7
[C]#Cc1nc(P(C)C[N+](=O)[O-])n[nH]1	[C-]#Cc1nc(P(C)C[N+](=O)[O-])n[nH]1	388.2